Bonds broken and formed, computed (gas phase, 298.15 K, bond dissociation enthalpies in kJ/mol, ±1.9 kJ/mol)

COCSCO + CCl (chloromethane) → C (methane) + COC(Cl)SCO
Broken: H-C in COCSCO 391.3, C-Cl in CCl (chloromethane) 349.7
Formed: H-C in C (methane) 438.0, C-Cl in COC(Cl)SCO 321.6
ΔH = 741.0 - 759.6 = -18.6 kJ/mol